## Tautomers (computed, isolated molecules, 298.15 K, machine-learned potential, ±0.4 kcal/mol)

tautomer A: tautomer B | ΔH (A to B) (kcal/mol) | ΔG (A to B) (kcal/mol)
CC(O)=C1OCOO1: CC(=O)C1OCOO1 | -10.1 | -10.3
C=C(O)C1OCOO1: CC(=O)C1OCOO1 | -9.1 | -9.8
CC(O)=NC1OCOO1: CC(=O)NC1OCOO1 | -11.9 | -13.0
C=C(O)NC1OCOO1: CC(=O)NC1OCOO1 | -24.0 | -24.9
C=C(O)OC1OCOO1: CC(=O)OC1OCOO1 | -25.1 | -25.8